Conformers (computed, gas phase, atoms numbered as in the SMILES, hydrogens last, from a machine-learned potential, ±0.1 kcal/mol)

C[Si](C)(C)OCC1(CC#N)CCC1

conformer: shape, energy above the lowest (kcal/mol)
- 1: C1-Si2-O5-C6 -180°; Si2-O5-C6-C7 174°; O5-C6-C7-C8 -59°; C6-C7-C8-C9 -61°, 0.00
- 2: C1-Si2-O5-C6 -174°; Si2-O5-C6-C7 167°; O5-C6-C7-C8 -55°; C6-C7-C8-C9 -59°, 0.21
- 3: C1-Si2-O5-C6 178°; Si2-O5-C6-C7 173°; O5-C6-C7-C8 -58°; C6-C7-C8-C9 -61°, 0.26
- 4: C1-Si2-O5-C6 -172°; Si2-O5-C6-C7 -165°; O5-C6-C7-C8 61°; C6-C7-C8-C9 178°, 0.47
- 5: C1-Si2-O5-C6 56°; Si2-O5-C6-C7 174°; O5-C6-C7-C8 178°; C6-C7-C8-C9 63°, 1.26

C[Si](C)(C)OC[C@@]12C[C@]1(NC(=O)NC1CC1)CCCS2

- 1: C1-Si2-O5-C6 53°; Si2-O5-C6-C7 -138°; O5-C6-C7-C8 -135°; C8-C9-N10-C11 -79°; C9-N10-C11-O12 8°; hydrogen bond N10-H···O5 2.25 Å, 0.00
- 2: C1-Si2-O5-C6 59°; Si2-O5-C6-C7 -154°; O5-C6-C7-C8 -154°; C8-C9-N10-C11 163°; C9-N10-C11-O12 142°; hydrogen bond N13-H···O5 1.91 Å, 0.69
- 3: C1-Si2-O5-C6 58°; Si2-O5-C6-C7 -177°; O5-C6-C7-C8 -155°; C8-C9-N10-C11 163°; C9-N10-C11-O12 144°; hydrogen bond N13-H···O5 1.94 Å, 0.73
- 4: C1-Si2-O5-C6 61°; Si2-O5-C6-C7 152°; O5-C6-C7-C8 -12°; C8-C9-N10-C11 143°; C9-N10-C11-O12 13°, 1.03
- 5: C1-Si2-O5-C6 -102°; Si2-O5-C6-C7 96°; O5-C6-C7-C8 69°; C8-C9-N10-C11 134°; C9-N10-C11-O12 0°, 2.41